Computed electron affinities of radicals (isolated molecules, 298.15 K, ±0.02 eV)

{"radical": "[CH2]S(=O)(=O)CF", "anion": "[CH2-]S(=O)(=O)CF", "electron_affinity_ev": 2.582}
{"radical": "CS(=O)(=O)[CH]F", "anion": "CS(=O)(=O)[CH-]F", "electron_affinity_ev": 2.104}
{"radical": "[CH2]C(=O)NCS(N)(=O)=O", "anion": "[CH2-]C(=O)NCS(N)(=O)=O", "electron_affinity_ev": 2.508}
{"radical": "CC(=O)[N]CS(N)(=O)=O", "anion": "CC(=O)[N-]CS(N)(=O)=O", "electron_affinity_ev": 3.734}
{"radical": "CC(=O)N[CH]S(N)(=O)=O", "anion": "CC(=O)N[CH-]S(N)(=O)=O", "electron_affinity_ev": 2.152}
{"radical": "CC(=O)NCS([NH])(=O)=O", "anion": "CC(=O)NCS([NH-])(=O)=O", "electron_affinity_ev": 3.599}
{"radical": "C=C[CH]C(=O)C=CC", "anion": "C=C[CH-]C(=O)C=CC", "electron_affinity_ev": 1.864}